## Heats of reaction, calculated (gas phase, 298.15 K, ±0.8 kcal/mol)

reaction,type,reaction enthalpy (kcal/mol)
CC(C)c1cc(S(C)(=O)=O)no1 + ClCl (chlorine) = CC(C)c1onc(S(C)(=O)=O)c1Cl + Cl (hydrogen chloride),chlorination of the aromatic ring,-22.9
CC(C)c1cc(S(C)(=O)=O)no1 + ClCl (chlorine) = CC(C)(Cl)c1cc(S(C)(=O)=O)no1 + Cl (hydrogen chloride),chlorination of a saturated carbon,-29.0
CC(C)c1cc(S(C)(=O)=O)no1 + ClCl (chlorine) = CC(C)c1cc(S(=O)(=O)CCl)no1 + Cl (hydrogen chloride),chlorination of a saturated carbon,-22.0
CC(C)c1cc(S(C)(=O)=O)no1 + O[N+](=O)[O-] (nitric acid) = CC(C)c1onc(S(C)(=O)=O)c1[N+](=O)[O-] + O (water),nitration of the aromatic ring with nitric acid,-19.9